Calculated deprotonation enthalpies (isolated molecules, 298.15 K, ±0.03 eV):

CC(=O)c1ccc(S(C)(=O)=O)nc1:

ion formed                       atom  deprotonation enthalpy (eV)
[CH2-]C(=O)c1ccc(S(C)(=O)=O)nc1  C     15.070
[CH2-]S(=O)(=O)c1ccc(C(C)=O)cn1  C     15.499

CCCNC(=O)c1cccc(C(=O)O)c1:

ion formed                    atom  deprotonation enthalpy (eV)
CCCNC(=O)c1cccc(C(=O)[O-])c1  O     14.497
CCC[N-]C(=O)c1cccc(C(=O)O)c1  N     15.088

CC(=O)OC(NC(=O)c1ccccc1)[N+](=O)[O-]:

ion formed                                 atom  deprotonation enthalpy (eV)
CC(=O)OC([N-]C(=O)c1ccccc1)[N+](=O)[O-]    N     14.357
CC(=O)O[C-](NC(=O)c1ccccc1)[N+](=O)[O-]    C     15.044
[CH2-]C(=O)OC(NC(=O)c1ccccc1)[N+](=O)[O-]  C     15.070

COCCOC(=O)OC[N+](=O)[O-]:

ion formed                    atom  deprotonation enthalpy (eV)
COCCOC(=O)O[CH-][N+](=O)[O-]  C     15.193